# Electron affinities of radicals, calculated (isolated molecules, 298.15 K, ±2 kJ/mol)

radical: anion | electron affinity (kJ/mol)
- CN(C)COC(=O)[CH]c1ccccc1: CN(C)COC(=O)[CH-]c1ccccc1 | 202
- [C]#Cc1ccc(OP(=O)(OC)OC)cc1: [C-]#Cc1ccc(OP(=O)(OC)OC)cc1 | 321